A relaxed molecule: calculated positions (Å); atoms in the order of the SMILES, hydrogens last

# O=C(O)C/C=C/[C@@H](O)Cc1ccccc1

29
O=C(O)C/C=C/[C@@H](O)Cc1ccccc1
O 3.484 2.996 0.891
C 4.146 2.416 0.072
O 5.492 2.507 0.027
C 3.621 1.528 -1.025
C 2.147 1.309 -0.929
C 1.582 0.104 -0.914
C 0.112 -0.119 -0.786
O -0.276 -0.967 -1.858
C -0.228 -0.755 0.569
C -1.702 -1.018 0.700
C -2.244 -2.261 0.370
C -3.618 -2.480 0.436
C -4.468 -1.456 0.835
C -3.938 -0.212 1.167
C -2.568 0.004 1.097
H 5.747 3.098 0.746
H 4.170 0.588 -0.999
H 3.887 2.013 -1.968
H 1.526 2.194 -0.865
H 2.191 -0.793 -0.977
H -0.407 0.843 -0.859
H -1.201 -1.196 -1.729
H 0.332 -1.687 0.660
H 0.108 -0.080 1.357
H -1.583 -3.063 0.067
H -4.020 -3.449 0.180
H -5.534 -1.624 0.891
H -4.593 0.588 1.482
H -2.161 0.972 1.361